Computed heats of reaction (gas phase, 298.15 K, ±0.03 eV)

reaction	type	heat of reaction (eV)
c1cc2csnc2cn1 + O[N+](=O)[O-] (nitric acid) ⇌ O=[N+]([O-])c1snc2cnccc12 + O (water)	nitration of the aromatic ring with nitric acid	-0.999
c1cc2csnc2cn1 + O[N+](=O)[O-] (nitric acid) ⇌ O=[N+]([O-])c1cc2csnc2cn1 + O (water)	nitration of the aromatic ring with nitric acid	-1.226
Nc1cccc(C=CCF)c1 + C (methane) ⇌ C=CCF + Cc1cccc(N)c1	exchange of groups with methane	0.309
Nc1cccc(C=CCF)c1 + C (methane) ⇌ CC=Cc1cccc(N)c1 + CF (fluoromethane)	exchange of groups with methane	0.198
N=C(C[N+](=O)[O-])OCC=O + C (methane) ⇌ C=O (formaldehyde) + CCOC(=N)C[N+](=O)[O-]	exchange of groups with methane	0.313
N=C(C[N+](=O)[O-])OCC=O + 3 [H][H] (hydrogen) ⇌ N=C(CN)OCC=O + 2 O (water)	reduction of the nitro group with hydrogen	-4.702
C=CC(C)NC=CC(=O)O + ClCl (chlorine) ⇌ C=CC(CCl)NC=CC(=O)O + Cl (hydrogen chloride)	chlorination of a saturated carbon	-1.161
C=CC(C)NC=CC(=O)O ⇌ C=CNC(C)C=C + O=C=O (carbon dioxide)	loss of carbon dioxide	0.184
C=CCCC(C)OC(=O)CC=O + C=CC=C (1,3-butadiene) ⇌ CC(CCC1CC=CCC1)OC(=O)CC=O	Diels-Alder reaction with 1,3-butadiene	-1.670
C=CCCC(C)OC(=O)CC=O + O (water) ⇌ CC(CCCCO)OC(=O)CC=O	addition of water to the C=C bond	-0.309
COC(=O)c1nc(NC(C)=O)cs1 + ClCl (chlorine) ⇌ COC(=O)c1nc(NC(C)=O)c(Cl)s1 + Cl (hydrogen chloride)	chlorination of the aromatic ring	-0.869
COC(=O)c1nc(NC(C)=O)cs1 + O (water) ⇌ CC(=O)Nc1csc(C(=O)O)n1 + CO (methanol)	hydrolysis of the C(=O)-O bond	0.185